# Calculated electron affinities of radicals (gas phase, 298.15 K, machine-learned potential, ±0.02 eV)

radical: anion; electron affinity (eV)
CCc1ccc([NH])cc1: CCc1ccc([NH-])cc1; 1.542